**Isomers (calculated, gas phase, 298.15 K, ±1 kJ/mol)**

C6H11NO3

isomer	relative enthalpy (kJ/mol)
CO[C@H]1COC[C@@H]1C(N)=O	0.0
CO[C@H]1COC[C@H]1C(N)=O	4.7

C12H16N4OS

isomer	relative enthalpy (kJ/mol)
C#C[C@H](c1nccc(S)n1)[C@@H]1CC[C@@H](NO)CN1	0.0
C#C[C@H](c1nccc(S)n1)[C@H]1CC[C@H](NO)CN1	0.2
C#C[C@H](c1nccc(S)n1)[C@@H]1CC[C@H](NO)CN1	0.2
C#C[C@H](c1nccc(S)n1)[C@H]1CC[C@@H](NO)CN1	8.2

C9H19BN2O3

isomer	relative enthalpy (kJ/mol)
NC[C@H]1CCCC[C@@H](B(O)OC(N)=O)C1	0.0
NC[C@H]1CCCC[C@H](B(O)OC(N)=O)C1	1.8